Heats of reaction, computed (isolated molecules, 298.15 K, machine-learned potential, ±2 kJ/mol):

reaction: type; heat of reaction (kJ/mol)
- FCC1OC1C1CO1 + water, O ⇌ OCC(O)C1OC1CF: opening of the epoxide with water; -99.2
- FCC1OC1C1CO1 + methane, C ⇌ CC1OC1C1CO1 + fluoromethane, CF: exchange of groups with methane; 13.6
- FCC1OC1C1CO1 + water, O ⇌ OC(CF)C(O)C1CO1: opening of the epoxide with water; -104.7
- FCC1OC1C1CO1 + chlorine, ClCl ⇌ FCC1OC1C1(Cl)CO1 + hydrogen chloride, Cl: chlorination of a saturated carbon; -131.4
- FCC1OC1C1CO1 + chlorine, ClCl ⇌ FC(Cl)C1OC1C1CO1 + hydrogen chloride, Cl: chlorination of a saturated carbon; -127.2
- N#CC1OC1CF + methane, C ⇌ CC1OC1C#N + fluoromethane, CF: exchange of groups with methane; 8.6
- N#CC1OC1CF + chlorine, ClCl ⇌ N#CC1(Cl)OC1CF + hydrogen chloride, Cl: chlorination of a saturated carbon; -104.8
- N#CC1OC1CF + methane, C ⇌ hydrogen cyanide, C#N + CC1OC1CF: exchange of groups with methane; 9.0
- N#CC1OC1CF + water, O ⇌ NC(=O)C1OC1CF: addition of water to the C≡N bond; -96.2
- N#CC1OC1CF + water, O ⇌ N#CC(O)C(O)CF: opening of the epoxide with water; -101.5
- N#CC1OC1CF + chlorine, ClCl ⇌ N#CC1OC1(Cl)CF + hydrogen chloride, Cl: chlorination of a saturated carbon; -120.8